**Deprotonation enthalpies of O=C(CNCc1cc(C(O)C(=O)O)[nH]n1)c1nnns1, calculated (isolated molecules, 298.15 K, machine-learned potential, ±3 kJ/mol)**

ion formed	atom	deprotonation enthalpy (kJ/mol)
O=C(CNCc1cc(C(O)C(=O)[O-])[nH]n1)c1nnns1	O	1302.9
O=C(CNCc1cc(C(O)C(=O)O)[n-]n1)c1nnns1	N	1348.9
O=C(CNCc1cc([C-](O)C(=O)O)[nH]n1)c1nnns1	C	1395.8
O=C([CH-]NCc1cc(C(O)C(=O)O)[nH]n1)c1nnns1	C	1416.3
O=C(C[N-]Cc1cc(C(O)C(=O)O)[nH]n1)c1nnns1	N	1449.0